# Geometry, calculated (isolated molecules, Å, at the energy minimum)

30
C12H13N3O2
C -3.6133 -2.0740 0.9901
H -4.1067 -3.2159 -0.8242
H -0.8142 -3.0355 0.4250
H 4.5419 4.2803 -0.3561
H 2.1897 4.3615 -1.1374
H 0.8358 -2.6015 -0.0081
C -3.8027 -2.2225 -0.5087
H -2.2250 0.0377 -0.6027
C 1.5550 0.0298 0.2492
C 2.3473 1.1792 0.0803
N -0.3050 1.1574 -0.7767
H -0.0478 3.0876 -1.3795
H 4.1707 0.4048 0.9638
N -0.5700 -1.0627 -0.1189
H -4.5035 -1.4786 -0.8966
C 3.7066 1.2647 0.4922
C 3.8902 3.4251 -0.2492
C 1.7850 2.3206 -0.5197
H 0.1741 -2.1021 1.5659
C -0.0593 -2.2611 0.5104
O -2.5938 -1.0875 1.0834
H 1.9768 -0.8419 0.7249
C 2.5922 3.4673 -0.6810
O -2.4958 -1.9768 -0.9980
C -1.9808 -0.9400 -0.1991
H -4.5028 -1.7209 1.5070
N 4.4526 2.3303 0.3385
C 0.2439 0.0516 -0.1999
C 0.4314 2.2299 -0.9193
H -3.2725 -3.0066 1.4445

Structure: CN(c1cc2cnccc2cn1)C1OCCO1

39
C12H23N3Si
C -2.1116 -0.7005 1.0552
H -0.1767 2.9494 -0.3048
H -2.7284 -1.5155 1.4398
H 2.6053 -0.6591 1.2319
H 0.3447 1.3768 1.3801
H 1.2805 -0.2938 -0.9856
N -0.3728 -0.9590 -2.3974
H 0.8247 -1.3873 3.6744
H 1.3237 -2.7836 0.9764
N -1.3382 -1.5071 -3.1759
H 0.2290 -2.4936 -0.3837
C -2.3937 -0.6948 -3.3572
C 2.2150 1.6092 -0.6249
C 2.2156 0.3344 1.4704
H 2.8072 1.3989 -1.5141
H -1.2653 2.8579 -1.6805
H 3.0320 2.3293 1.2571
C -0.8577 2.2942 -0.8420
C 2.9990 1.4023 0.6848
H -1.6820 2.0277 -0.1698
C 0.2895 -2.5676 0.7030
C -0.8482 0.2481 -2.0874
H -1.1995 -2.4294 -3.5389
Si -0.3180 -0.9905 1.4987
C 1.0008 0.6631 -0.5463
H -0.8532 -1.9242 3.7334
C -2.1290 0.4639 -2.6641
H 2.3004 0.4636 2.5486
H 1.8714 2.6399 -0.7112
H -0.3195 -3.4151 1.0235
H -0.4735 -0.2075 3.8543
H -2.4824 0.2270 1.4962
H -3.2412 -0.9897 -3.9500
H 4.0298 1.0990 0.5087
H -2.2626 -0.6471 -0.0237
N -0.1314 1.1421 -1.3238
C -0.1910 -1.1401 3.3621
C 0.7699 0.4520 0.9658
H -2.7626 1.3268 -2.5831

Structure: CN(c1cc[nH]n1)[C@H]1CCC[C@@H]1[Si](C)(C)C

44
C16H22N2O3S
C -2.0592 -0.4347 -1.0343
H 1.9215 2.3038 -3.6110
C -2.8021 -2.4772 2.1782
H -1.8695 -2.4286 -0.3761
O 5.3179 1.2471 -2.0312
C 3.1253 0.3616 -2.1463
H -2.9617 -0.3823 1.6041
C 0.3424 -0.6061 3.7845
H -2.6367 -3.3948 1.6158
S -1.8121 -2.5982 3.7343
H 4.3032 0.7922 -0.3513
H 0.4491 1.4838 3.1067
C -2.4668 -1.5445 -0.1384
O -0.7225 -0.3810 -1.3526
C -2.7046 0.6062 -1.6085
H 2.5874 -1.0312 -0.4929
C -1.7161 1.3780 -2.3114
H 1.0211 -1.4507 3.6691
H -3.8595 -2.4117 2.4231
H -0.2755 -1.7847 1.5643
C -2.3384 -1.2454 1.3581
C -0.5407 0.7199 -2.1228
C -1.0640 -1.0025 3.3916
H 0.8848 1.1931 0.1710
N 0.7536 0.9344 -2.5759
C -0.9457 -0.9734 1.8857
H -1.7563 -0.2094 3.6854
H -3.5069 -1.7955 -0.3537
H 1.8243 -1.4407 -2.1143
C 0.8954 2.2056 -3.2673
C 4.3382 0.8358 -1.4514
H 0.4338 -0.2145 4.7942
O -0.3380 0.2829 1.6389
H -3.7582 0.8131 -1.5347
H 3.1969 0.3297 -3.2233
N 1.7265 1.4344 -0.3448
H -1.8661 2.2815 -2.8731
H 1.7252 2.4305 -0.5227
H 1.6252 0.4216 2.3140
C 0.6144 0.4809 2.7166
H 0.6455 3.0626 -2.6297
C 2.2691 -0.7000 -1.4709
C 1.7658 0.6897 -1.5663
H 0.2341 2.2187 -4.1309

Structure: CN(c1ccc(C[C@H]2CS[C@H]3CCO[C@H]23)o1)[C@@]1(N)C[C@@H]1C=O

37
C13H16N8
N 0.8534 1.3303 3.3751
C -1.4468 -1.2792 1.0968
N 0.3147 1.9036 5.4624
H -1.7972 0.9798 -3.5779
H 1.6971 -0.3154 1.8527
H -1.5081 -1.2581 5.0097
H -0.1624 -2.7950 -2.3884
H -1.7988 -2.2490 3.5695
N 0.2412 1.0477 -3.2075
C 1.9864 1.4387 -4.3426
C 0.8486 -0.6621 1.2855
H -2.1030 -1.3459 -2.7650
H -2.6575 -0.7073 3.7888
C -0.3960 -0.8225 1.8953
C -1.7132 -1.2334 3.9453
N -1.3269 -1.5642 -0.2000
H 3.0931 2.4987 -2.7127
C 1.0678 1.7023 -2.3639
H -2.4325 -1.4215 1.5191
H 0.7747 1.9109 -1.3498
H 0.9446 -1.4502 -2.6196
C -1.0728 0.5073 -2.9160
H 2.6309 1.4381 -5.2047
C -0.0467 -1.7184 -2.2516
C -1.1157 -1.0047 -3.0755
H -1.3065 0.7930 -1.8911
H -0.9828 -1.2539 -4.1275
N 0.7836 0.8715 -4.4232
C 0.9701 -0.9519 -0.0628
N -0.3902 0.8386 5.1711
H 1.6634 2.9429 4.3568
C 2.2217 1.9795 -3.0670
C -0.1350 -1.4034 -0.7832
N 1.0281 2.1653 4.3977
C -0.0488 0.5004 3.8972
H 1.9218 -0.8298 -0.5612
N -0.6003 -0.5825 3.2680

Structure: CN(c1ccc(CCCn2cccn2)nc1)c1nn[nH]n1

52
C18H28FNO3S
H 0.8594 2.1447 2.2734
H -1.6022 -2.0212 -4.8077
H -1.2442 -2.4015 1.2844
H 0.1454 -2.0775 -5.0442
H -3.2905 1.0002 1.5291
C 1.5427 -0.2702 2.9330
H -4.0404 -0.6738 -1.5534
H -1.7519 2.2575 -0.7240
H -3.4889 2.1703 -0.4366
O -0.6536 -0.2506 -5.3161
H 4.4303 2.6892 0.3825
C -0.3129 -2.0474 1.7209
C 0.8244 -1.6371 -1.1353
H -2.8255 1.6381 -1.9795
H 0.4352 -2.8452 1.6157
H 1.5128 -1.2813 3.3381
H 3.2662 2.3715 -0.9418
O 3.1529 1.1392 0.6999
H -4.6081 -0.0590 -0.0026
C -1.3923 -0.6982 -2.3583
H -0.4831 -1.8627 2.7789
H 1.4526 -2.3253 -3.0686
C 2.8095 0.3881 3.4677
F -2.4778 -0.2571 -3.0488
S 2.2285 3.5584 0.9017
H 0.1257 2.3803 0.6792
C -0.4450 -1.3375 -3.1427
C -2.6473 1.6625 -0.9093
C 1.0582 2.2006 1.2071
H 2.2073 -1.0848 1.0811
C -2.4943 0.2610 -0.2946
C -0.6661 -1.4886 -4.6227
C 3.4134 2.3968 0.1396
O 3.9877 -0.2528 3.0153
H -1.5270 1.0786 1.4990
H 1.7057 -2.0181 -0.6395
C 1.4383 -0.3694 1.4073
H 1.4519 0.8250 -0.3819
C -0.1377 -0.9647 -0.3764
H -3.6702 -1.5504 -0.0658
C -3.7795 -0.5583 -0.5064
H 2.8083 0.3020 4.5536
C -2.3843 0.4759 1.2196
C 0.6870 -1.8144 -2.5002
C 1.7410 0.9358 0.6674
H -2.3379 -0.4580 1.7730
H 0.6688 0.2583 3.3239
N 0.0873 -0.8191 1.0354
H 2.8369 1.4521 3.2223
H 4.1267 0.0616 2.1169
C -1.3186 -0.4686 -0.9774
H -1.4245 0.2451 -5.0321

Structure: CN(c1ccc(CO)c(F)c1C(C)(C)C)[C@H](CCO)[C@H]1CSCO1

52
C18H28FNO3S
C 0.8917 -3.5474 3.2813
H -1.3476 -1.3783 -3.0973
C -0.3893 -1.8721 -1.2637
H 2.6215 1.6655 1.9332
F 0.8938 -3.5620 0.5786
H 0.5843 0.7896 -0.8711
H 0.2756 2.2828 1.6825
C -1.2378 -0.9186 -2.1134
C 0.2444 -2.4454 2.4907
H -1.9594 4.5477 -2.2396
O 2.3036 -3.5844 3.1278
H 0.7078 -3.3797 4.3400
H 1.6810 2.8894 -1.7664
H -1.1166 -3.4982 -2.4810
O -0.8215 3.7666 -0.7090
C -0.3142 -1.5389 0.2409
C -0.4286 2.5612 -1.3533
H 2.4835 -3.8369 2.2200
C -1.0798 -3.2422 -1.4216
S 0.3804 4.5970 -2.8723
C 0.7283 2.9127 -2.2913
H 1.7076 0.2256 1.4536
H -1.3261 0.5218 2.7707
H -1.2712 2.1862 -1.9465
H -0.7751 0.0515 -2.2578
H 1.2480 3.0734 0.4701
H 0.9384 -2.1372 -2.9429
N -1.2034 0.7620 0.1539
H -3.0321 0.9354 1.1205
C 0.8642 2.1023 0.7823
H -0.4415 -1.2981 4.1611
C -0.0266 1.5097 -0.3260
H -1.0379 5.7121 -1.2383
C -2.2392 1.5855 0.7568
H -2.1052 -3.1847 -1.0548
H 1.5256 -0.9594 -1.7651
H -2.6521 2.2490 0.0018
H 3.5535 0.4861 0.1219
C 2.0415 1.2126 1.1249
C 1.0175 -1.9186 -1.8765
H -0.5705 -4.0451 -0.9014
C -0.9021 -0.3485 2.2936
C 0.2560 -2.4795 1.1034
C -0.8268 -0.3872 0.8972
H -1.8945 2.2145 1.5867
H 1.6355 -2.6866 -1.4183
C -1.0265 4.7303 -1.7013
H -2.2281 -0.7667 -1.6917
C -0.3893 -1.3649 3.0825
H 0.4554 -4.5119 3.0100
H 0.7643 2.2224 -3.1314
O 2.8392 1.0996 -0.0540

Structure: CN(c1ccc(CO)c(F)c1C(C)(C)C)[C@H](CCO)[C@@H]1CSCO1